**Proton affinities, computed (isolated molecules, 298.15 K, ±0.6 kcal/mol)**

CS(=O)(=O)c1cc(C#N)no1:

| ion formed | atom | proton affinity (kcal/mol) |
| --- | --- | --- |
| CS(=O)(=O)c1cc(C#N)[nH+]o1 | N | 181.7 |
| CS(=O)(=[OH+])c1cc(C#N)no1 | O | 177.5 |
| CS(=O)(=O)c1cc(C#[NH+])no1 | N | 177.0 |

Cc1ccc(C(C#N)CCF)cc1:

| ion formed | atom | proton affinity (kcal/mol) |
| --- | --- | --- |
| Cc1ccc(C(C#[NH+])CCF)cc1 | N | 196.6 |

CCC=NCS:

| ion formed | atom | proton affinity (kcal/mol) |
| --- | --- | --- |
| CCC=[NH+]CS | N | 222.3 |
| CCC=NC[SH2+] | S | 191.8 |

NC1=CCCC1c1ccc(C(F)(F)F)cc1:

| ion formed | atom | proton affinity (kcal/mol) |
| --- | --- | --- |
| [NH3+]C1=CCCC1c1ccc(C(F)(F)F)cc1 | N | 211.2 |

CS(=O)(=O)CCC(Cl)c1ccc(F)cc1:

| ion formed | atom | proton affinity (kcal/mol) |
| --- | --- | --- |
| CS(=O)(=[OH+])CCC(Cl)c1ccc(F)cc1 | O | 198.2 |

CCc1ccc(Cc2ccccc2)cn1:

| ion formed | atom | proton affinity (kcal/mol) |
| --- | --- | --- |
| CCc1ccc(Cc2ccccc2)c[nH+]1 | N | 233.0 |